**Computed conformers of CC[C@]1([C@@H](C)c2nnsn2)CCCS[C@H]1NC(C)=O (gas phase, atoms numbered as in the SMILES, hydrogens last, ±0.4 kJ/mol)**

conformer,shape,relative energy (kJ/mol)
1,C1-C2-C3-C4 67°; C2-C3-C4-C5 -84°; C3-C4-C6-N7 -87°; S14-C15-N16-C17 -117°; C15-N16-C17-C18 178°; C2 on C3 equatorial; C4 on C3 axial; N16 on C15 equatorial; hydrogen bond N16-H···N10 2.17 Å,0.0
2,C1-C2-C3-C4 85°; C2-C3-C4-C5 -48°; C3-C4-C6-N7 132°; S14-C15-N16-C17 -99°; C15-N16-C17-C18 176°; C2 on C3 axial; C4 on C3 equatorial; N16 on C15 axial,0.0
3,C1-C2-C3-C4 60°; C2-C3-C4-C5 66°; C3-C4-C6-N7 -104°; S14-C15-N16-C17 -102°; C15-N16-C17-C18 171°; C2 on C3 axial; C4 on C3 equatorial; N16 on C15 axial,3.4
4,C1-C2-C3-C4 175°; C2-C3-C4-C5 28°; C3-C4-C6-N7 -82°; S14-C15-N16-C17 -111°; C15-N16-C17-C18 174°; C2 on C3 equatorial; C4 on C3 axial; N16 on C15 equatorial; hydrogen bond N16-H···N7 2.10 Å,3.5
5,C1-C2-C3-C4 -63°; C2-C3-C4-C5 -158°; C3-C4-C6-N7 113°; S14-C15-N16-C17 -126°; C15-N16-C17-C18 171°; C2 on C3 axial; C4 on C3 equatorial; N16 on C15 axial,8.9